Computed proton affinities (gas phase, 298.15 K, machine-learned potential, ±2 kJ/mol)

BrN1C=CNC=C1:

| ion formed | atom | proton affinity (kJ/mol) |
| --- | --- | --- |
| BrN1C=C[NH2+]C=C1 | N | 834 |

CC(C)c1nccc(S(C)(=O)=O)n1:

| ion formed | atom | proton affinity (kJ/mol) |
| --- | --- | --- |
| CC(C)c1nccc(S(C)(=O)=O)[nH+]1 | N | 896 |
| CC(C)c1nc(S(C)(=O)=O)cc[nH+]1 | N | 892 |
| CC(C)c1nccc(S(C)(=O)=[OH+])n1 | O | 826 |